Calculated vibrations (isolated molecules, harmonic):

O=C(NC1CCCC1)[C@H]1CCSc2ccccc21, C15H19NOS:

Vibrational wavenumbers, cm⁻¹: 19, 35, 50, 66, 75, 78, 126, 155, 178, 218, 267, 292, 322, 340, 385, 396, 404, 433, 459, 463, 500, 569, 624, 633, 650, 679, 705, 713, 746, 764, 783, 817, 824, 826, 878, 898, 900, 910, 919, 934, 958, 965, 974, 996, 1024, 1026, 1051, 1056, 1072, 1089, 1101, 1102, 1149, 1162, 1177, 1193, 1200, 1217, 1225, 1243, 1252, 1270, 1276, 1290, 1313, 1317, 1320, 1326, 1334, 1353, 1356, 1363, 1380, 1391, 1473, 1479, 1489, 1491, 1501, 1503, 1513, 1525, 1552, 1611, 1640, 1727, 3050, 3050, 3054, 3056, 3059, 3063, 3066, 3092, 3095, 3106, 3112, 3116, 3118, 3125, 3169, 3176, 3194, 3209, 3615
Zero-point energy: 828.9 kJ/mol
Entropy at 298.15 K (vibrations below 60 cm^-1 counted as 60): 541.2 J/(mol K)
Rotational constants (GHz): 0.520, 0.327, 0.298

O=[N+]([O-])c1ccc(CC(Cl)Cl)cc1, C8H7Cl2NO2:

Vibrational wavenumbers, cm⁻¹: 31, 46, 52, 64, 136, 207, 227, 266, 316, 356, 402, 413, 418, 512, 529, 640, 651, 682, 708, 756, 788, 835, 851, 871, 887, 956, 986, 997, 1036, 1064, 1121, 1134, 1183, 1198, 1232, 1245, 1306, 1334, 1346, 1364, 1387, 1449, 1483, 1536, 1588, 1652, 1657, 3062, 3116, 3138, 3180, 3197, 3236, 3236
Zero-point energy: 371.2 kJ/mol
Entropy at 298.15 K (vibrations below 60 cm^-1 counted as 60): 462.4 J/(mol K)
Rotational constants (GHz): 1.775, 0.248, 0.233

CP(C)[C@H](N)O[C@H]1CNCO1, C6H15N2O2P:

Vibrational wavenumbers, cm⁻¹: 35, 52, 72, 86, 166, 176, 178, 192, 235, 266, 270, 299, 333, 374, 425, 538, 586, 688, 695, 733, 736, 776, 830, 838, 873, 886, 898, 922, 930, 969, 984, 1002, 1032, 1055, 1098, 1118, 1142, 1174, 1183, 1243, 1306, 1314, 1324, 1331, 1342, 1353, 1395, 1396, 1421, 1466, 1469, 1476, 1482, 1482, 1502, 1532, 1669, 3004, 3024, 3027, 3047, 3051, 3082, 3112, 3113, 3139, 3142, 3144, 3150, 3505, 3522, 3592
Zero-point energy: 586.2 kJ/mol
Entropy at 298.15 K (vibrations below 60 cm^-1 counted as 60): 471.8 J/(mol K)
Rotational constants (GHz): 2.189, 0.495, 0.433

CP(C)[C@H](N)O[C@@H]1CNCO1, C6H15N2O2P:

Vibrational wavenumbers, cm⁻¹: 35, 44, 76, 118, 128, 173, 189, 197, 218, 236, 258, 272, 294, 363, 417, 519, 585, 689, 704, 729, 746, 792, 827, 842, 873, 882, 906, 927, 932, 966, 979, 1007, 1020, 1048, 1075, 1116, 1151, 1166, 1192, 1213, 1304, 1313, 1316, 1328, 1337, 1356, 1383, 1410, 1416, 1466, 1468, 1477, 1482, 1486, 1493, 1541, 1648, 3020, 3023, 3026, 3054, 3069, 3111, 3113, 3113, 3118, 3126, 3136, 3159, 3504, 3519, 3610
Zero-point energy: 585.1 kJ/mol
Entropy at 298.15 K (vibrations below 60 cm^-1 counted as 60): 473.7 J/(mol K)
Rotational constants (GHz): 1.751, 0.570, 0.504

CO/C(CNC(C)=O)=N/CCc1ccccc1, C13H18N2O2:

Vibrational wavenumbers, cm⁻¹: 15, 23, 43, 58, 69, 93, 117, 130, 134, 158, 197, 221, 257, 274, 290, 345, 355, 413, 428, 439, 443, 478, 504, 583, 587, 620, 629, 651, 711, 723, 767, 782, 824, 860, 889, 913, 938, 977, 987, 998, 1000, 1003, 1019, 1051, 1058, 1061, 1093, 1110, 1111, 1136, 1170, 1185, 1198, 1214, 1230, 1234, 1253, 1267, 1275, 1325, 1335, 1363, 1370, 1392, 1404, 1411, 1472, 1476, 1486, 1487, 1489, 1494, 1499, 1508, 1514, 1533, 1558, 1631, 1653, 1739, 1749, 3026, 3047, 3053, 3055, 3075, 3079, 3101, 3130, 3133, 3155, 3166, 3168, 3170, 3175, 3184, 3192, 3202, 3654
Zero-point energy: 779.0 kJ/mol
Entropy at 298.15 K (vibrations below 60 cm^-1 counted as 60): 559.3 J/(mol K)
Rotational constants (GHz): 0.545, 0.431, 0.338

C=C[C@H]1O[C@@H]1N(C)C, C6H11NO:

Vibrational wavenumbers, cm⁻¹: 80, 90, 139, 208, 242, 249, 292, 298, 415, 459, 579, 618, 666, 759, 876, 923, 953, 988, 1014, 1063, 1073, 1084, 1118, 1134, 1168, 1188, 1246, 1272, 1315, 1346, 1384, 1442, 1443, 1464, 1494, 1501, 1511, 1515, 1534, 1690, 2988, 2999, 3087, 3098, 3129, 3132, 3141, 3150, 3155, 3170, 3253
Zero-point energy: 431.5 kJ/mol
Entropy at 298.15 K (vibrations below 60 cm^-1 counted as 60): 383.6 J/(mol K)
Rotational constants (GHz): 5.133, 1.167, 1.072